## Isomers, calculated (gas phase, 298.15 K, ±1 kJ/mol)

### C6H11N3OSi

isomer	relative enthalpy (kJ/mol)
C[Si](C)(C)/C=C\c1nnno1	7.4
C[Si](C)(C)/C=C/c1nnno1	0.0

### C10H17BrFN5O4Si

isomer	relative enthalpy (kJ/mol)
CC(=O)[C@@](C)(C=O)O[C@H](F)[Si@@](C)(CNc1nnno1)[C@H](N)Br	6.5
CC(=O)[C@@](C)(C=O)O[C@@H](F)[Si@](C)(CNc1nnno1)[C@H](N)Br	7.5
CC(=O)[C@@](C)(C=O)O[C@@H](F)[Si@](C)(CNc1nnno1)[C@@H](N)Br	0.0
CC(=O)[C@@](C)(C=O)O[C@@H](F)[Si@@](C)(CNc1nnno1)[C@@H](N)Br	6.7

### C6H8BBrO2

isomer	relative enthalpy (kJ/mol)
OB(O)/C=C/C=C\C=C\Br	8.0
OB(O)/C=C/C=C/C=C/Br	1.6
OB(O)/C=C/C=C/C=C\Br	0.0
OB(O)/C=C/C=C\C=C/Br	6.4

### C13H15NO3

isomer	relative enthalpy (kJ/mol)
O=C(Oc1ccncc1)[C@@H]1CC[C@@H]2COC[C@H]21	46.5
O=C(Oc1ccncc1)[C@@H]1CC[C@H]2COC[C@H]21	0.0
O=C(Oc1ccncc1)[C@@H]1CC[C@@H]2COC[C@@H]21	2.6
O=C(Oc1ccncc1)[C@@H]1CC[C@H]2COC[C@@H]21	47.0